Isomers of C10H18N2S2 (computed, isolated molecules, 298.15 K, machine-learned potential, ±0.2 kcal/mol)

isomer	enthalpy above the lowest of these (kcal/mol)
C1CC[C@H]2SN[C@H]3CNCC[C@@]23SC1	4.5
C1CC[C@H]2SN[C@H]3CNCC[C@]23SC1	4.4
C1CC[C@H]2SN[C@@H]3CNCC[C@@]32SC1	0.0
C1CC[C@H]2SN[C@@H]3CNCC[C@]32SC1	18.0